Electron affinities of radicals, computed (isolated molecules, 298.15 K, from a machine-learned potential, ±1.9 kJ/mol):

radical	anion	electron affinity (kJ/mol)
COc1coc([NH])n1	COc1coc([NH-])n1	173